Enthalpies of homolysis, calculated (isolated molecules, 298.15 K, machine-learned potential, ±0.02 eV)

[SiH3]C1CSCS1:

bond	radicals formed	enthalpy of homolysis (eV)
C-Si	[SiH3] + [CH]1CSCS1	3.342
C-H	[SiH3][C]1CSCS1 + [H]	3.728
C-H	[SiH3]C1CS[CH]S1 + [H]	3.773
C-H	[SiH3]C1[CH]SCS1 + [H]	3.928
Si-H	[SiH2]C1CSCS1 + [H]	3.993

C#CC1NC1CN:

bond	radicals formed	enthalpy of homolysis (eV)
C-N	C#CC1NC1[CH2] + [NH2]	3.643
C-H	C#CC1NC1[CH]N + [H]	3.909
C-C	C#CC1[CH]N1 + [CH2]N	3.914
N-H	C#CC1[N]C1CN + [H]	4.199
C-H	C#C[C]1NC1CN + [H]	4.205
N-H	C#CC1NC1C[NH] + [H]	4.371
C-H	C#CC1N[C]1CN + [H]	4.499
C-C	[C]#C + NCC1[CH]N1	5.669
C-H	[C]#CC1NC1CN + [H]	5.682

C#CC1NC1N(C)C:

bond	radicals formed	enthalpy of homolysis (eV)
C-N	C#CC1NC1[N]C + [CH3]	3.326
C-N	C#CC1[CH]N1 + C[N]C	3.834
C-H	C#CC1NC1N([CH2])C + [H]	4.033
C-H	C#C[C]1NC1N(C)C + [H]	4.179
N-H	C#CC1[N]C1N(C)C + [H]	4.237
C-H	C#CC1N[C]1N(C)C + [H]	4.276
C-H	[C]#CC1NC1N(C)C + [H]	5.537
C-C	[C]#C + CN(C)C1[CH]N1	5.674

C#CCC1NC1C(=C)C:

bond	radicals formed	enthalpy of homolysis (eV)
C-C	C#C[CH2] + C=C(C)C1[CH]N1	3.733
C-H	C#C[CH]C1NC1C(=C)C + [H]	3.739
C-H	C#CCC1NC1C([CH2])=C + [H]	3.860
C-H	C#CCC1N[C]1C(=C)C + [H]	4.142
N-H	C#CCC1[N]C1C(=C)C + [H]	4.164
C-C	C#CCC1NC1[C]=C + [CH3]	4.324
C-H	C#CC[C]1NC1C(=C)C + [H]	4.519
C-C	C#CCC1[CH]N1 + C=[C]C	4.596
C-H	[CH]=C(C)C1NC1CC#C + [H]	4.891
C-C	[C]#C + [CH2]C1NC1C(=C)C	5.351
C-H	[C]#CCC1NC1C(=C)C + [H]	5.774

C#CCC1NC1C(N)=O:

bond	radicals formed	enthalpy of homolysis (eV)
C-C	C#C[CH2] + NC(=O)C1[CH]N1	3.759
C-H	C#C[CH]C1NC1C(N)=O + [H]	3.774
C-C	C#CCC1[CH]N1 + N[C]=O	4.185
N-H	C#CCC1[N]C1C(N)=O + [H]	4.277
C-N	C#CCC1NC1[C]=O + [NH2]	4.410
C-H	C#CCC1N[C]1C(N)=O + [H]	4.510
C-H	C#CC[C]1NC1C(N)=O + [H]	4.527
N-H	C#CCC1NC1C([NH])=O + [H]	4.917
C-C	[C]#C + [CH2]C1NC1C(N)=O	5.309
C-H	[C]#CCC1NC1C(N)=O + [H]	5.790

C#CCC1NC1CC#N:

bond	radicals formed	enthalpy of homolysis (eV)
C-C	C#C[CH2] + N#CCC1[CH]N1	3.732
C-H	C#C[CH]C1NC1CC#N + [H]	3.777
C-C	C#CCC1[CH]N1 + [CH2]C#N	3.904
C-H	C#CCC1NC1[CH]C#N + [H]	3.935
N-H	C#CCC1[N]C1CC#N + [H]	4.240
C-H	C#CC[C]1NC1CC#N + [H]	4.501
C-H	C#CCC1N[C]1CC#N + [H]	4.533
C-C	C#CCC1NC1[CH2] + [C]#N	5.116
C-C	[C]#C + [CH2]C1NC1CC#N	5.314
C-H	[C]#CCC1NC1CC#N + [H]	5.788